Electron affinities of radicals (calculated, gas phase, 298.15 K, machine-learned potential, ±0.02 eV)

radical: anion; electron affinity (eV)
N#Cc1ccc([CH]C(=O)OCS)cc1: N#Cc1ccc([CH-]C(=O)OCS)cc1; 2.834
N#Cc1ccc(CC(=O)OC[S])cc1: N#Cc1ccc(CC(=O)OC[S-])cc1; 2.852
N#Cc1nccc(C(=O)OC2CC(F)CC(B([O])O)C2)n1: N#Cc1nccc(C(=O)OC2CC(F)CC(B([O-])O)C2)n1; 3.449
C[N]C1COCN1: C[N-]C1COCN1; 1.285
CNC1COC[N]1: CNC1COC[N-]1; 1.307
[O]CC1CCCC(CO)N1: [O-]CC1CCCC(CO)N1; 2.261
OCC1CCCC(CO)[N]1: OCC1CCCC(CO)[N-]1; 1.801